Heats of reaction (computed, isolated molecules, 298.15 K, machine-learned potential, ±0.6 kcal/mol):

reaction: heat of reaction (kcal/mol), Gibbs energy of reaction (kcal/mol)
C=C(C)C(C#N)CCO + Br -> CC(CBr)C(C#N)CCO: -14.1, -3.0
C1NSC2COC12 + ClCl -> ClC12COC1CNS2 + Cl: -28.3, -27.7
CCCCC1CC1 + ClCl -> CCCCC1(Cl)CC1 + Cl: -30.7, -30.0